Calculated electron affinities of radicals (gas phase, 298.15 K, ±2 kJ/mol)

{"radical": "CN(C)[C]1CC(=O)OC1=O", "anion": "CN(C)[C-]1CC(=O)OC1=O", "electron_affinity_kj_per_mol": 178.1}
{"radical": "CN(C)C1[CH]C(=O)OC1=O", "anion": "CN(C)C1[CH-]C(=O)OC1=O", "electron_affinity_kj_per_mol": 263.9}
{"radical": "CSC1CCC[C](S(C)(=O)=O)N1", "anion": "CSC1CCC[C-](S(C)(=O)=O)N1", "electron_affinity_kj_per_mol": 143.1}
{"radical": "[CH2]S(=O)(=O)C1CCCC(SC)N1", "anion": "[CH2-]S(=O)(=O)C1CCCC(SC)N1", "electron_affinity_kj_per_mol": 236.3}